# Bond dissociation enthalpies of CCC#CCN, calculated (gas phase, 298.15 K, ±0.4 kcal/mol)

{"bond": "C-C", "radicals_formed": "[CH2]C + [C]#CCN", "bond_dissociation_enthalpy_kcal_per_mol": 123.4}
{"bond": "C-C", "radicals_formed": "[C]#CCC + [CH2]N", "bond_dissociation_enthalpy_kcal_per_mol": 116.1}
{"bond": "C-H", "radicals_formed": "[CH2]CC#CCN + [H]", "bond_dissociation_enthalpy_kcal_per_mol": 102.3}
{"bond": "N-H", "radicals_formed": "CCC#CC[NH] + [H]", "bond_dissociation_enthalpy_kcal_per_mol": 101.0}
{"bond": "C-H", "radicals_formed": "C[CH]C#CCN + [H]", "bond_dissociation_enthalpy_kcal_per_mol": 88.2}
{"bond": "C-H", "radicals_formed": "CCC#C[CH]N + [H]", "bond_dissociation_enthalpy_kcal_per_mol": 82.1}
{"bond": "C-C", "radicals_formed": "[CH3] + [CH2]C#CCN", "bond_dissociation_enthalpy_kcal_per_mol": 78.3}
{"bond": "C-N", "radicals_formed": "[CH2]C#CCC + [NH2]", "bond_dissociation_enthalpy_kcal_per_mol": 73.4}